# Computed enthalpies of isomers of C10H10N2O2 (isolated molecules, 298.15 K, ±1 kJ/mol)

| isomer | enthalpy above the lowest of these (kJ/mol) |
| --- | --- |
| COC/C(=N\O)c1ccc(C#N)cc1 | 0 |
| COC/C(=N/O)c1ccc(C#N)cc1 | 5 |